## Vibrations, computed (isolated molecules, harmonic)

### C=CC[C@@H](O)COO, C5H10O3

Frequencies (harmonic, cm-1): 54, 82, 95, 137, 187, 220, 256, 355, 388, 414, 452, 498, 559, 666, 838, 863, 918, 939, 956, 1016, 1029, 1056, 1092, 1132, 1177, 1241, 1281, 1292, 1322, 1332, 1348, 1373, 1409, 1451, 1462, 1468, 1493, 1696, 3019, 3040, 3049, 3088, 3114, 3140, 3148, 3237, 3791, 3811
Zero-point energy: 395 kJ/mol
Entropy at 298.15 K (vibrations below 60 cm^-1 counted as 60): 403.8 J/(mol K)
Rotational constants (GHz): 3.140, 1.148, 0.952

### C=CC[C@@H](O)COS(=O)(=O)O, C5H10O5S

Frequencies (harmonic, cm-1): 41, 70, 87, 101, 189, 207, 252, 284, 375, 399, 406, 424, 442, 474, 515, 560, 582, 639, 677, 767, 809, 853, 904, 937, 956, 966, 972, 1021, 1038, 1102, 1118, 1148, 1224, 1247, 1269, 1305, 1314, 1327, 1344, 1386, 1414, 1444, 1463, 1473, 1494, 1496, 1697, 3019, 3052, 3084, 3105, 3142, 3149, 3150, 3240, 3410, 3789
Zero-point energy: 433 kJ/mol
Entropy at 298.15 K (vibrations below 60 cm^-1 counted as 60): 439.2 J/(mol K)
Rotational constants (GHz): 1.770, 0.651, 0.574

### C=CC[C@@H](O)CS, C5H10OS

Frequencies (harmonic, cm-1): 71, 86, 110, 208, 223, 244, 373, 387, 460, 477, 493, 649, 731, 800, 884, 920, 941, 957, 1020, 1036, 1069, 1111, 1156, 1220, 1254, 1273, 1290, 1324, 1333, 1394, 1433, 1462, 1467, 1491, 1696, 2698, 2973, 3041, 3067, 3091, 3133, 3138, 3147, 3236, 3768
Zero-point energy: 373 kJ/mol
Entropy at 298.15 K (vibrations below 60 cm^-1 counted as 60): 385.9 J/(mol K)
Rotational constants (GHz): 3.675, 1.107, 0.905